Computed electron affinities of radicals (gas phase, 298.15 K, ±1.9 kJ/mol)

| radical | anion | electron affinity (kJ/mol) |
| --- | --- | --- |
| C=CC1COC([S])C1 | C=CC1COC([S-])C1 | 226.8 |
| C[N]C(=O)OCCl | C[N-]C(=O)OCCl | 284.2 |